Conformers (calculated, isolated molecules, atoms numbered as in the SMILES, hydrogens last, ±0.1 kcal/mol):

NC(=O)C[C@@H](O)CCl

{"conformer": "1", "shape": "H9-N1-C2-O3 -3°; N1-C2-C4-C5 -134°; C2-C4-C5-O6 -64°; C4-C5-O6-H14 43°; C4-C5-C7-Cl8 60°; hydrogen bond O6-H···O3 1.93 Å", "relative_energy_kcal_per_mol": 0.00}
{"conformer": "2", "shape": "H9-N1-C2-O3 178°; N1-C2-C4-C5 152°; C2-C4-C5-O6 64°; C4-C5-O6-H14 -53°; C4-C5-C7-Cl8 65°; hydrogen bond O6-H···O3 1.93 Å", "relative_energy_kcal_per_mol": 0.31}
{"conformer": "3", "shape": "H9-N1-C2-O3 165°; N1-C2-C4-C5 63°; C2-C4-C5-O6 -70°; C4-C5-O6-H14 175°; C4-C5-C7-Cl8 180°; hydrogen bond N1-H···O6 2.13 Å", "relative_energy_kcal_per_mol": 1.34}
{"conformer": "4", "shape": "H9-N1-C2-O3 179°; N1-C2-C4-C5 -41°; C2-C4-C5-O6 71°; C4-C5-O6-H14 175°; C4-C5-C7-Cl8 -178°; hydrogen bond N1-H···O6 2.05 Å", "relative_energy_kcal_per_mol": 1.46}
{"conformer": "5", "shape": "H9-N1-C2-O3 -178°; N1-C2-C4-C5 177°; C2-C4-C5-O6 167°; C4-C5-O6-H14 75°; C4-C5-C7-Cl8 -65°", "relative_energy_kcal_per_mol": 2.34}

C/C=C/C=C/N(C)C

{"conformer": "1", "shape": "C2-C3-C4-C5 -178°; C4-C5-N6-C7 10°", "relative_energy_kcal_per_mol": 0.00}
{"conformer": "2", "shape": "C2-C3-C4-C5 32°; C4-C5-N6-C7 -145°", "relative_energy_kcal_per_mol": 2.59}
{"conformer": "3", "shape": "C2-C3-C4-C5 -35°; C4-C5-N6-C7 -148°", "relative_energy_kcal_per_mol": 3.36}

C/C=C\C=C/N(C)C

{"conformer": "1", "shape": "C2-C3-C4-C5 -173°; C4-C5-N6-C7 -151°", "relative_energy_kcal_per_mol": 0.00}
{"conformer": "2", "shape": "C2-C3-C4-C5 -170°; C4-C5-N6-C7 63°", "relative_energy_kcal_per_mol": 0.08}
{"conformer": "3", "shape": "C2-C3-C4-C5 48°; C4-C5-N6-C7 37°", "relative_energy_kcal_per_mol": 1.12}
{"conformer": "4", "shape": "C2-C3-C4-C5 -55°; C4-C5-N6-C7 -12°", "relative_energy_kcal_per_mol": 2.25}

OCc1csc(N(NC[C@@]2(Cl)CCOC2)B(O)O)c1

{"conformer": "1", "shape": "H20-O1-C2-C3 -58°; O1-C2-C3-C4 120°; S5-C6-N7-N8 50°; C6-N7-N8-C9 61°; N7-N8-C9-C10 -178°", "relative_energy_kcal_per_mol": 0.00}
{"conformer": "2", "shape": "H20-O1-C2-C3 55°; O1-C2-C3-C4 -127°; S5-C6-N7-N8 -153°; C6-N7-N8-C9 97°; N7-N8-C9-C10 -174°", "relative_energy_kcal_per_mol": 1.02}
{"conformer": "3", "shape": "H20-O1-C2-C3 174°; O1-C2-C3-C4 122°; S5-C6-N7-N8 10°; C6-N7-N8-C9 99°; N7-N8-C9-C10 -175°", "relative_energy_kcal_per_mol": 4.03}
{"conformer": "4", "shape": "H20-O1-C2-C3 44°; O1-C2-C3-C4 99°; S5-C6-N7-N8 167°; C6-N7-N8-C9 -96°; N7-N8-C9-C10 177°", "relative_energy_kcal_per_mol": 4.77}
{"conformer": "5", "shape": "H20-O1-C2-C3 -48°; O1-C2-C3-C4 120°; S5-C6-N7-N8 18°; C6-N7-N8-C9 116°; N7-N8-C9-C10 -90°", "relative_energy_kcal_per_mol": 5.55}